Calculated isomers (gas phase, 298.15 K):

C19H29OPS (±4 kJ/mol)

| isomer | ΔH relative to the lowest isomer listed (kJ/mol) |
| --- | --- |
| CS[C@H]1[C@@H](COc2ccccc2)[C@@H]2CCC[C@H]2C[C@@H]1P(C)C | 0.0 |
| CP(C)c1ccccc1OC[C@H]1CSCC[C@@H]2CCCC[C@H]21 | 2.9 |

C12H12O3 (±1 kJ/mol)

| isomer | ΔH relative to the lowest isomer listed (kJ/mol) |
| --- | --- |
| COC(=O)[C@H](C=O)/C=C/c1ccccc1 | 0.0 |
| COC(=O)[C@H](C=O)/C=C\c1ccccc1 | 5.0 |

C6H13N3S (±1.9 kJ/mol)

| isomer | ΔH relative to the lowest isomer listed (kJ/mol) |
| --- | --- |
| C1NC[C@H]2NCSC[C@@H]2N1 | 0.0 |
| C1NC[C@H]2CNCS[C@H]2N1 | 10.1 |
| CSC[C@](N)(C#N)N(C)C | 33.2 |

C5H9NO2 (±0.8 kJ/mol)

| isomer | ΔH relative to the lowest isomer listed (kJ/mol) |
| --- | --- |
| C[C@H]1CC[C@@H]1[N+](=O)[O-] | 0.0 |
| C[C@H]1CC[C@H]1[N+](=O)[O-] | 3.1 |

C17H26N2S (±1.3 kJ/mol)

| isomer | ΔH relative to the lowest isomer listed (kJ/mol) |
| --- | --- |
| C[C@H](Cc1ccc(S)cn1)N1CCCC[C@H]2CCC[C@H]21 | 0.0 |
| C[C@H](Cc1ccc(S)cn1)N1CCCC[C@@H]2CCC[C@@H]21 | 3.2 |
| C[C@H](Cc1ccc(S)cn1)N1CCCC[C@H]2CCC[C@@H]21 | 6.9 |
| C[C@H](Cc1ccc(S)cn1)N1CCCC[C@@H]2CCC[C@H]21 | 12.1 |

C8H8O (±0.8 kJ/mol)

| isomer | ΔH relative to the lowest isomer listed (kJ/mol) |
| --- | --- |
| C#CCC(=O)/C=C/C=C | 0.0 |
| C#CCC(=O)/C=C\C=C | 7.7 |

C9H20N5O2PSi (±1.2 kJ/mol)

| isomer | ΔH relative to the lowest isomer listed (kJ/mol) |
| --- | --- |
| CC[Si@](C)([C@H](OC)P(C)C)n1nnc(C(N)=O)n1 | 0.0 |
| CC[Si@](C)([C@@H](OC)P(C)C)n1nnc(C(N)=O)n1 | 2.5 |

C2H4N2O3 (±1.4 kJ/mol)

| isomer | ΔH relative to the lowest isomer listed (kJ/mol) |
| --- | --- |
| NC(=O)C[N+](=O)[O-] | 0.0 |
| N=C(O)C[N+](=O)[O-] | 55.7 |